Reaction enthalpies from bond strengths, calculated (gas phase, 298.15 K, bond dissociation enthalpies in kcal/mol, from a machine-learned potential, ±0.5 kcal/mol)

CN=CCc1ccc(C)cc1 + Br (hydrogen bromide) → CBr (bromomethane) + CN=CCc1ccccc1: ΔH 7.4 kcal/mol
  broken: C-C in CN=CCc1ccc(C)cc1 103.3, Br-H in Br (hydrogen bromide) 87.2
  formed: C-Br in CBr (bromomethane) 70.2, C-H in CN=CCc1ccccc1 112.9